# Conformers (calculated, isolated molecules, atoms numbered as in the SMILES, hydrogens last, ±0.004 eV)

## COC(=O)c1c([C@](C)(CC#N)NN)n[nH]c1Cl

conformer: shape | energy above the lowest (eV)
1: C1-O2-C3-O4 6°; O2-C3-C5-C6 76°; C5-C6-C7-C8 -87°; C6-C7-C9-C10 -174°; C6-C7-N12-N13 69° | 0.000
2: C1-O2-C3-O4 -1°; O2-C3-C5-C6 178°; C5-C6-C7-C8 -171°; C6-C7-C9-C10 178°; C6-C7-N12-N13 -54°; hydrogen bond N12-H···O4 2.06 Å | 0.011
3: C1-O2-C3-O4 0°; O2-C3-C5-C6 -179°; C5-C6-C7-C8 64°; C6-C7-C9-C10 -175°; C6-C7-N12-N13 64° | 0.052
4: C1-O2-C3-O4 -4°; O2-C3-C5-C6 -149°; C5-C6-C7-C8 -170°; C6-C7-C9-C10 -56°; C6-C7-N12-N13 -57°; hydrogen bond N12-H···O4 2.02 Å | 0.069
5: C1-O2-C3-O4 -2°; O2-C3-C5-C6 -22°; C5-C6-C7-C8 -54°; C6-C7-C9-C10 71°; C6-C7-N12-N13 -170° | 0.158

## COC(=O)c1c(C(C)C)[nH]c2nccnc12

1: C1-O2-C3-O4 -1°; O2-C3-C5-C6 171°; C5-C6-C7-C8 82° | 0.000
2: C1-O2-C3-O4 0°; O2-C3-C5-C6 -176°; C5-C6-C7-C8 -66° | 0.068
3: C1-O2-C3-O4 -1°; O2-C3-C5-C6 -14°; C5-C6-C7-C8 -151° | 0.107
4: C1-O2-C3-O4 2°; O2-C3-C5-C6 32°; C5-C6-C7-C8 51° | 0.198

## COC(=O)c1c(C(C)C)cccc1S(N)(=O)=O

1: C1-O2-C3-O4 -5°; O2-C3-C5-C6 70°; C5-C6-C7-C8 129°; C12-C13-S14-N15 108°; C13-S14-N15-H31 59°; hydrogen bond N15-H···O4 2.08 Å | 0.000
2: C1-O2-C3-O4 5°; O2-C3-C5-C6 -67°; C5-C6-C7-C8 -130°; C12-C13-S14-N15 -105°; C13-S14-N15-H31 149°; hydrogen bond N15-H···O4 2.17 Å | 0.068
3: C1-O2-C3-O4 -9°; O2-C3-C5-C6 117°; C5-C6-C7-C8 -138°; C12-C13-S14-N15 -102°; C13-S14-N15-H31 -57° | 0.083
4: C1-O2-C3-O4 6°; O2-C3-C5-C6 -72°; C5-C6-C7-C8 -90°; C12-C13-S14-N15 -103°; C13-S14-N15-H31 150°; hydrogen bond N15-H···O4 2.19 Å | 0.090

## COC(=O)c1c(C(C)C)cnc2nnc(C(F)F)cc12

1: C1-O2-C3-O4 1°; O2-C3-C5-C6 57°; C5-C6-C7-C8 125°; N14-C15-C16-F17 107° | 0.000
2: C1-O2-C3-O4 -1°; O2-C3-C5-C6 -113°; C5-C6-C7-C8 43°; N14-C15-C16-F17 -140° | 0.047
3: C1-O2-C3-O4 0°; O2-C3-C5-C6 -113°; C5-C6-C7-C8 -83°; N14-C15-C16-F17 -126° | 0.047

## COC(=O)c1c(C)cc(C)cc1Nc1ncccc1C(F)(F)F

1: C1-O2-C3-O4 -1°; O2-C3-C5-C6 -33°; C11-C12-N13-C14 28°; C12-N13-C14-N15 12°; C18-C19-C20-F21 119°; hydrogen bond N13-H···O4 1.84 Å | 0.000
2: C1-O2-C3-O4 -2°; O2-C3-C5-C6 -37°; C11-C12-N13-C14 31°; C12-N13-C14-N15 8°; C18-C19-C20-F21 0°; hydrogen bond N13-H···O4 1.88 Å | 0.001
3: C1-O2-C3-O4 2°; O2-C3-C5-C6 34°; C11-C12-N13-C14 -28°; C12-N13-C14-N15 -9°; C18-C19-C20-F21 1°; hydrogen bond N13-H···O4 1.85 Å | 0.003
4: C1-O2-C3-O4 -2°; O2-C3-C5-C6 -35°; C11-C12-N13-C14 36°; C12-N13-C14-N15 9°; C18-C19-C20-F21 -118°; hydrogen bond N13-H···O4 1.88 Å | 0.004
5: C1-O2-C3-O4 2°; O2-C3-C5-C6 -138°; C11-C12-N13-C14 -39°; C12-N13-C14-N15 -2°; C18-C19-C20-F21 0° | 0.023

## COC(=O)c1c(C)cccc1OC(F)(F)F

1: C1-O2-C3-O4 -4°; O2-C3-C5-C6 133°; C10-C11-O12-C13 93°; C11-O12-C13-F14 180° | 0.000
2: C1-O2-C3-O4 -1°; O2-C3-C5-C6 -60°; C10-C11-O12-C13 -68°; C11-O12-C13-F14 -46° | 0.033
3: C1-O2-C3-O4 178°; O2-C3-C5-C6 106°; C10-C11-O12-C13 77°; C11-O12-C13-F14 -67° | 0.256
4: C1-O2-C3-O4 -179°; O2-C3-C5-C6 -101°; C10-C11-O12-C13 -7°; C11-O12-C13-F14 -57° | 0.271